Enthalpies of isomers, computed (isolated molecules, 298.15 K)

C13H19NS (±3 kJ/mol):

isomer                               ΔH relative to the lowest isomer listed (kJ/mol)
CS[C@H]1CC[C@H](c2ccc(N)cc2)CC1      0
CS[C@@H]1CC[C@H](N)C[C@@H]1c1ccccc1  16
C=C(c1cnccc1SC)C(C)(C)CC             93

C5H8OS2 (±1.5 kJ/mol):

isomer               ΔH relative to the lowest isomer listed (kJ/mol)
C=CCC(=O)SCS         0
O=C(/C=C/CS)CS       13
CS[C@@H](C=O)/C=C\S  36
C=CO[C@@H](S)/C=C\S  104
C=C[C@@H](S)O/C=C\S  106

C8H16N2O2 (±0.9 kJ/mol):

isomer                ΔH relative to the lowest isomer listed (kJ/mol)
COC/C=C/N(C)CNC(C)=O  0
COC/C=C\N(C)CNC(C)=O  8

C14H19ClOSi (±1.1 kJ/mol):

isomer                                    ΔH relative to the lowest isomer listed (kJ/mol)
C=CO[C@@H](/C=C/[Si](C)(C)C)c1ccc(Cl)cc1  0
C=CO[C@@H](/C=C\[Si](C)(C)C)c1ccc(Cl)cc1  9

C4H10N2O2 (±0.8 kJ/mol):

isomer                  ΔH relative to the lowest isomer listed (kJ/mol)
N[C@@H]1C[C@@H](NO)CO1  0
N[C@@H]1C[C@H](NO)CO1   2

C7H7NO2 (±1.9 kJ/mol):

isomer                   ΔH relative to the lowest isomer listed (kJ/mol)
NC(=O)c1cccc(O)c1        0
CC(=O)c1ccc(C=O)[nH]1    66
Cc1ccc([N+](=O)[O-])cc1  303
Cc1cccc([N+](=O)[O-])c1  304